Deprotonation enthalpies of CS(=O)(=O)OCC=CCO, computed (gas phase, 298.15 K, from a machine-learned potential, ±0.02 eV)

ion formed: atom; deprotonation enthalpy (eV)
- [CH2-]S(=O)(=O)OCC=CCO: C; 15.477
- CS(=O)(=O)OCC=CC[O-]: O; 15.548